**Computed effects of one substituent (isolated molecules, 298.15 K, from a machine-learned potential, ±0.5 kcal/mol)**

Bond dissociation enthalpy

substituent,molecule,product,bond dissociation enthalpy (kcal/mol)
nitro,CC(=O)CSC(=O)C[N+](=O)[O-],CC(=O)CSC(=O)[CH][N+](=O)[O-] + [H],98.1
methylsulfinyl,CC(=O)CSC(=O)CS(C)=O,CC(=O)CSC(=O)[CH]S(C)=O + [H],94.7
methylsulfonyl,CC(=O)CSC(=O)CS(C)(=O)=O,CC(=O)CSC(=O)[CH]S(C)(=O)=O + [H],99.1
H,CC(=O)CSC(C)=O,[CH2]C(=O)SCC(C)=O + [H],97.1
cyanomethyl,CC(=O)CSC(=O)CCC#N,CC(=O)CSC(=O)[CH]CC#N + [H],94.4
4-methylphenyl,CC(=O)CSC(=O)Cc1ccc(C)cc1,CC(=O)CSC(=O)[CH]c1ccc(C)cc1 + [H],82.5

Hydrogenation of the C=C bond with [H][H]

substituent,molecule,product,reaction enthalpy (kcal/mol)
amino,NC1=CC1CCl,NC1CC1CCl,-46.6
ethyl,CCC1=CC1CCl,CCC1CC1CCl,-50.9
H,ClCC1C=C1,ClCC1CC1,-54.1
difluoromethyl,FC(F)C1=CC1CCl,FC(F)C1CC1CCl,-57.4
chloromethyl,ClCC1=CC1CCl,ClCC1CC1CCl,-53.2
methoxy,COC1=CC1CCl,COC1CC1CCl,-50.8
aminomethyl,NCC1=CC1CCl,NCC1CC1CCl,-51.6

Proton affinity

substituent,molecule,product,proton affinity (kcal/mol)
hydroxymethyl,O=C(CCO)OCS,OCCC(=[OH+])OCS,205.7
amino,NCC(=O)OCS,NCC(=[OH+])OCS,206.6
4-methylphenyl,Cc1ccc(CC(=O)OCS)cc1,Cc1ccc(CC(=[OH+])OCS)cc1,205.2
H,CC(=O)OCS,CC(=[OH+])OCS,194.4
formyl,O=CCC(=O)OCS,O=CCC(=[OH+])OCS,201.9
trimethylsilyl,C[Si](C)(C)CC(=O)OCS,C[Si](C)(C)CC(=[OH+])OCS,204.7
tert-butyl,CC(C)(C)CC(=O)OCS,CC(C)(C)CC(=[OH+])OCS,200.2
carboxy,O=C(O)CC(=O)OCS,O=C(O)CC(=[OH+])OCS,203.8
methylsulfonyl,CS(=O)(=O)CC(=O)OCS,CS(=O)(=O)CC(=[OH+])OCS,198.2
4-cyanophenyl,N#Cc1ccc(CC(=O)OCS)cc1,N#Cc1ccc(CC(=[OH+])OCS)cc1,195.7
isopropyl,CC(C)CC(=O)OCS,CC(C)CC(=[OH+])OCS,199.0
methylperoxy,COOCC(=O)OCS,COOCC(=[OH+])OCS,202.0